## Computed effects of one substituent (gas phase, 298.15 K, ±2 kJ/mol)

### Bond dissociation enthalpy

substituent: molecule; product; bond dissociation enthalpy (kJ/mol)
carboxymethyl: O=C(O)CN1C=CNC=C1; O=C(O)CN1[C]=CNC=C1 + [H]; 376
hydroxymethyl: OCN1C=CNC=C1; OCN1[C]=CNC=C1 + [H]; 401
2-oxopropyl: CC(=O)CN1C=CNC=C1; CC(=O)CN1[C]=CNC=C1 + [H]; 405
dimethylamino: CN(C)N1C=CNC=C1; CN(C)N1[C]=CNC=C1 + [H]; 405
hydroxy: ON1C=CNC=C1; ON1[C]=CNC=C1 + [H]; 406
carbamoyl: NC(=O)N1C=CNC=C1; NC(=O)N1[C]=CNC=C1 + [H]; 406
tert-butyl: CC(C)(C)N1C=CNC=C1; CC(C)(C)N1[C]=CNC=C1 + [H]; 407
allyl: C=CCN1C=CNC=C1; C=CCN1[C]=CNC=C1 + [H]; 407
4-aminophenyl: Nc1ccc(N2C=CNC=C2)cc1; Nc1ccc(N2[C]=CNC=C2)cc1 + [H]; 408
2-thienyl: C1=CN(c2cccs2)C=CN1; [C]1=CNC=CN1c1cccs1 + [H]; 408
ethyl: CCN1C=CNC=C1; CCN1[C]=CNC=C1 + [H]; 408
methoxymethyl: COCN1C=CNC=C1; COCN1[C]=CNC=C1 + [H]; 408
4-methoxyphenyl: COc1ccc(N2C=CNC=C2)cc1; COc1ccc(N2[C]=CNC=C2)cc1 + [H]; 409
benzyl: C1=CN(Cc2ccccc2)C=CN1; [C]1=CNC=CN1Cc1ccccc1 + [H]; 409
2-hydroxyethyl: OCCN1C=CNC=C1; OCCN1[C]=CNC=C1 + [H]; 410
methyl: CN1C=CNC=C1; CN1[C]=CNC=C1 + [H]; 411
4-fluorophenyl: Fc1ccc(N2C=CNC=C2)cc1; Fc1ccc(N2[C]=CNC=C2)cc1 + [H]; 413
isopropenyl: C=C(C)N1C=CNC=C1; C=C(C)N1[C]=CNC=C1 + [H]; 414
cyclobutyl: C1=CN(C2CCC2)C=CN1; [C]1=CNC=CN1C1CCC1 + [H]; 414
4-methylphenyl: Cc1ccc(N2C=CNC=C2)cc1; Cc1ccc(N2[C]=CNC=C2)cc1 + [H]; 414
acetamido: CC(=O)NN1C=CNC=C1; CC(=O)NN1[C]=CNC=C1 + [H]; 415
cyclopropyl: C1=CN(C2CC2)C=CN1; [C]1=CNC=CN1C1CC1 + [H]; 415
4-chlorophenyl: Clc1ccc(N2C=CNC=C2)cc1; Clc1ccc(N2[C]=CNC=C2)cc1 + [H]; 416
cyanomethyl: N#CCN1C=CNC=C1; N#CCN1[C]=CNC=C1 + [H]; 416
phenyl: C1=CN(c2ccccc2)C=CN1; [C]1=CNC=CN1c1ccccc1 + [H]; 416
H: C1=CNC=CN1; [C]1=CNC=CN1 + [H]; 417
vinyl: C=CN1C=CNC=C1; C=CN1[C]=CNC=C1 + [H]; 420
methylsulfinyl: CS(=O)N1C=CNC=C1; CS(=O)N1[C]=CNC=C1 + [H]; 420
4-(trifluoromethyl)phenyl: FC(F)(F)c1ccc(N2C=CNC=C2)cc1; FC(F)(F)c1ccc(N2[C]=CNC=C2)cc1 + [H]; 421
methoxy: CON1C=CNC=C1; CON1[C]=CNC=C1 + [H]; 421
4-nitrophenyl: O=[N+]([O-])c1ccc(N2C=CNC=C2)cc1; O=[N+]([O-])c1ccc(N2[C]=CNC=C2)cc1 + [H]; 424
4-pyridyl: C1=CN(c2ccncc2)C=CN1; [C]1=CNC=CN1c1ccncc1 + [H]; 426
chloromethyl: ClCN1C=CNC=C1; ClCN1[C]=CNC=C1 + [H]; 428
propynyl: CC#CN1C=CNC=C1; CC#CN1[C]=CNC=C1 + [H]; 430
ethynyl: C#CN1C=CNC=C1; C#CN1[C]=CNC=C1 + [H]; 435
acetyl: CC(=O)N1C=CNC=C1; CC(=O)N1[C]=CNC=C1 + [H]; 435
acetoxy: CC(=O)ON1C=CNC=C1; CC(=O)ON1[C]=CNC=C1 + [H]; 436
formyl: O=CN1C=CNC=C1; O=CN1[C]=CNC=C1 + [H]; 438
trifluoromethyl: FC(F)(F)N1C=CNC=C1; FC(F)(F)N1[C]=CNC=C1 + [H]; 441
methylsulfonyl: CS(=O)(=O)N1C=CNC=C1; CS(=O)(=O)N1[C]=CNC=C1 + [H]; 444

dimethylamino: CCc1cc(N(C)C)[nH]n1; CCC1=N[N]C(N(C)C)=C1 + [H]; 361
amino: CCc1cc(N)[nH]n1; CCC1=N[N]C(N)=C1 + [H]; 374
2-thienyl: CCc1cc(-c2cccs2)[nH]n1; CCC1=N[N]C(c2cccs2)=C1 + [H]; 401
acetamido: CCc1cc(NC(C)=O)[nH]n1; CCC1=N[N]C(NC(C)=O)=C1 + [H]; 401
mercapto: CCc1cc(S)[nH]n1; CCC1=N[N]C(S)=C1 + [H]; 405
cyclopropyl: CCc1cc(C2CC2)[nH]n1; CCC1=N[N]C(C2CC2)=C1 + [H]; 419
propynyl: CC#Cc1cc(CC)n[nH]1; CC#CC1=CC(CC)=N[N]1 + [H]; 423
benzyl: CCc1cc(Cc2ccccc2)[nH]n1; CCC1=N[N]C(Cc2ccccc2)=C1 + [H]; 429
aminomethyl: CCc1cc(CN)[nH]n1; CCC1=N[N]C(CN)=C1 + [H]; 434
H: CCc1cc[nH]n1; CCC1=N[N]C=C1 + [H]; 441
acetyl: CCc1cc(C(C)=O)[nH]n1; CCC1=N[N]C(C(C)=O)=C1 + [H]; 449

### Proton affinity

substituent: molecule; product; proton affinity (kJ/mol)
cyano: CC(C)c1cccc(S(=O)(=O)NCC#N)c1; CC(C)c1cccc(S(=O)(=[OH+])NCC#N)c1; 809
fluoro: CC(C)c1cccc(S(=O)(=O)NCF)c1; CC(C)c1cccc(S(=O)(=[OH+])NCF)c1; 811
chloro: CC(C)c1cccc(S(=O)(=O)NCCl)c1; CC(C)c1cccc(S(=O)(=[OH+])NCCl)c1; 814
nitro: CC(C)c1cccc(S(=O)(=O)NC[N+](=O)[O-])c1; CC(C)c1cccc(S(=O)(=[OH+])NC[N+](=O)[O-])c1; 817
trifluoromethyl: CC(C)c1cccc(S(=O)(=O)NCC(F)(F)F)c1; CC(C)c1cccc(S(=O)(=[OH+])NCC(F)(F)F)c1; 821
bromo: CC(C)c1cccc(S(=O)(=O)NCBr)c1; CC(C)c1cccc(S(=O)(=[OH+])NCBr)c1; 822
mercapto: CC(C)c1cccc(S(=O)(=O)NCS)c1; CC(C)c1cccc(S(=O)(=[OH+])NCS)c1; 830
ethynyl: C#CCNS(=O)(=O)c1cccc(C(C)C)c1; C#CCNS(=O)(=[OH+])c1cccc(C(C)C)c1; 838
H: CNS(=O)(=O)c1cccc(C(C)C)c1; CNS(=O)(=[OH+])c1cccc(C(C)C)c1; 838
hydroxy: CC(C)c1cccc(S(=O)(=O)NCO)c1; CC(C)c1cccc(S(=O)(=[OH+])NCO)c1; 839
vinyl: C=CCNS(=O)(=O)c1cccc(C(C)C)c1; C=CCNS(=O)(=[OH+])c1cccc(C(C)C)c1; 843
methyl: CCNS(=O)(=O)c1cccc(C(C)C)c1; CCNS(=O)(=[OH+])c1cccc(C(C)C)c1; 844
methylsulfonyl: CC(C)c1cccc(S(=O)(=O)NCS(C)(=O)=O)c1; CC(C)c1cccc(S(=O)(=[OH+])NCS(C)(=O)=O)c1; 846
ethyl: CCCNS(=O)(=O)c1cccc(C(C)C)c1; CCCNS(=O)(=[OH+])c1cccc(C(C)C)c1; 849
cyclopropyl: CC(C)c1cccc(S(=O)(=O)NCC2CC2)c1; CC(C)c1cccc(S(=O)(=[OH+])NCC2CC2)c1; 849
acetoxy: CC(=O)OCNS(=O)(=O)c1cccc(C(C)C)c1; CC(=O)OCNS(=O)(=[OH+])c1cccc(C(C)C)c1; 850
methylthio: CSCNS(=O)(=O)c1cccc(C(C)C)c1; CSCNS(=O)(=[OH+])c1cccc(C(C)C)c1; 852
isopropyl: CC(C)CNS(=O)(=O)c1cccc(C(C)C)c1; CC(C)CNS(=O)(=[OH+])c1cccc(C(C)C)c1; 852
methoxy: COCNS(=O)(=O)c1cccc(C(C)C)c1; COCNS(=O)(=[OH+])c1cccc(C(C)C)c1; 852
tert-butyl: CC(C)c1cccc(S(=O)(=O)NCC(C)(C)C)c1; CC(C)c1cccc(S(=O)(=[OH+])NCC(C)(C)C)c1; 853
formyl: CC(C)c1cccc(S(=O)(=O)NCC=O)c1; CC(C)c1cccc(S(=O)(=[OH+])NCC=O)c1; 858
carboxy: CC(C)c1cccc(S(=O)(=O)NCC(=O)O)c1; CC(C)c1cccc(S(=O)(=[OH+])NCC(=O)O)c1; 858
acetyl: CC(=O)CNS(=O)(=O)c1cccc(C(C)C)c1; CC(=O)CNS(=O)(=[OH+])c1cccc(C(C)C)c1; 872
methoxycarbonyl: COC(=O)CNS(=O)(=O)c1cccc(C(C)C)c1; COC(=O)CNS(=O)(=[OH+])c1cccc(C(C)C)c1; 872
hydroxymethyl: CC(C)c1cccc(S(=O)(=O)NCCO)c1; CC(C)c1cccc(S(=O)(=[OH+])NCCO)c1; 879